Conformers, calculated (gas phase, atoms numbered as in the SMILES, hydrogens last, machine-learned potential, ±0.4 kJ/mol):

CC(=O)O[C@@H]1C(=O)N[C@@H]1S(C)(=O)=O

| conformer | shape | relative energy (kJ/mol) |
| --- | --- | --- |
| 1 | C1-C2-O4-C5 -172°; C2-O4-C5-C6 -169°; N8-C9-S10-C11 -45° | 0.00 |
| 2 | C1-C2-O4-C5 -177°; C2-O4-C5-C6 167°; N8-C9-S10-C11 156° | 2.56 |
| 3 | C1-C2-O4-C5 174°; C2-O4-C5-C6 39°; N8-C9-S10-C11 -12° | 14.98 |

CC(=O)O[C@@H]1C(=O)N[C@H]1S(C)(=O)=O

| conformer | shape | relative energy (kJ/mol) |
| --- | --- | --- |
| 1 | C1-C2-O4-C5 176°; C2-O4-C5-C6 173°; N8-C9-S10-C11 -174° | 0.00 |
| 2 | C1-C2-O4-C5 178°; C2-O4-C5-C6 174°; N8-C9-S10-C11 -172° | 0.08 |
| 3 | C1-C2-O4-C5 -178°; C2-O4-C5-C6 45°; N8-C9-S10-C11 54° | 8.54 |
| 4 | C1-C2-O4-C5 -174°; C2-O4-C5-C6 45°; N8-C9-S10-C11 -179° | 9.30 |

CC(C)c1ccc2ccc(/C=N/c3ccccc3)cc2c1

| conformer | shape | relative energy (kJ/mol) |
| --- | --- | --- |
| 1 | C1-C2-C4-C5 -61°; C9-C10-C11-N12 -1°; C11-N12-C13-C14 139° | 0.00 |
| 2 | C1-C2-C4-C5 163°; C9-C10-C11-N12 0°; C11-N12-C13-C14 139° | 1.25 |
| 3 | C1-C2-C4-C5 125°; C9-C10-C11-N12 1°; C11-N12-C13-C14 44° | 2.10 |

CC(C)c1ccc2ccc(/C=N\c3ccccc3)cc2c1

| conformer | shape | relative energy (kJ/mol) |
| --- | --- | --- |
| 1 | C1-C2-C4-C5 -63°; C9-C10-C11-N12 -29°; C11-N12-C13-C14 121° | 0.00 |
| 2 | C1-C2-C4-C5 64°; C9-C10-C11-N12 -157°; C11-N12-C13-C14 70° | 0.15 |
| 3 | C1-C2-C4-C5 -160°; C9-C10-C11-N12 -157°; C11-N12-C13-C14 -115° | 1.14 |
| 4 | C1-C2-C4-C5 161°; C9-C10-C11-N12 -27°; C11-N12-C13-C14 -63° | 1.16 |
| 5 | C1-C2-C4-C5 121°; C9-C10-C11-N12 -2°; C11-N12-C13-C14 95° | 2.98 |